Bond strengths, computed (isolated molecules, 298.15 K, some bonds left out, machine-learned potential, ±0.02 eV):

N#CCNC(=S)NO:

| bond | radicals formed | bond dissociation enthalpy (eV) |
| --- | --- | --- |
| N-O | N#CCNC([NH])=S + hydroxyl radical, [OH] | 2.469 |
| C-N | [CH2]C#N + [NH]C(=S)NO | 3.111 |
| O-H | N#CCNC(=S)N[O] + hydrogen atom, [H] | 3.219 |
| C-N | N#CCN[C]=S + [NH]O | 3.249 |
| N-H | N#CCNC(=S)[N]O + hydrogen atom, [H] | 3.477 |
| C-H | N#C[CH]NC(=S)NO + hydrogen atom, [H] | 3.690 |
| C-N | N#CC[NH] + ON[C]=S | 3.944 |
| N-H | N#CC[N]C(=S)NO + hydrogen atom, [H] | 4.167 |
| C-C | [C]#N + [CH2]NC(=S)NO | 4.747 |

N#CCNC(=S)NOC(F)(F)F:

| bond | radicals formed | bond dissociation enthalpy (eV) |
| --- | --- | --- |
| N-O | N#CCNC([NH])=S + [O]C(F)(F)F | 2.419 |
| C-O | N#CCNC(=S)N[O] + F[C](F)F | 2.956 |
| C-N | [CH2]C#N + [NH]C(=S)NOC(F)(F)F | 3.123 |
| C-N | N#CCN[C]=S + [NH]OC(F)(F)F | 3.299 |
| C-H | N#C[CH]NC(=S)NOC(F)(F)F + hydrogen atom, [H] | 3.696 |
| N-H | N#CCNC(=S)[N]OC(F)(F)F + hydrogen atom, [H] | 3.749 |
| C-N | N#CC[NH] + FC(F)(F)ON[C]=S | 3.944 |
| N-H | N#CC[N]C(=S)NOC(F)(F)F + hydrogen atom, [H] | 4.349 |
| C-C | [C]#N + [CH2]NC(=S)NOC(F)(F)F | 4.693 |
| C-F | N#CCNC(=S)NO[C](F)F + fluorine atom, [F] | 5.558 |

N#CCNC(=S)Nc1ccc(C#N)cc1:

| bond | radicals formed | bond dissociation enthalpy (eV) |
| --- | --- | --- |
| C-N | [CH2]C#N + N#Cc1ccc(NC([NH])=S)cc1 | 2.952 |
| C-N | N#CCN[C]=S + N#Cc1ccc([NH])cc1 | 3.358 |
| C-H | N#C[CH]NC(=S)Nc1ccc(C#N)cc1 + hydrogen atom, [H] | 3.695 |
| C-N | N#CC[NH] + N#Cc1ccc(N[C]=S)cc1 | 3.850 |
| N-H | N#CCNC(=S)[N]c1ccc(C#N)cc1 + hydrogen atom, [H] | 3.917 |
| C-N | N#CCNC([NH])=S + N#Cc1cc[c]cc1 | 4.076 |
| N-H | N#CC[N]C(=S)Nc1ccc(C#N)cc1 + hydrogen atom, [H] | 4.182 |
| C-C | [C]#N + [CH2]NC(=S)Nc1ccc(C#N)cc1 | 4.744 |
| C-H | N#CCNC(=S)Nc1[c]cc(C#N)cc1 + hydrogen atom, [H] | 4.825 |
| C-H | N#CCNC(=S)Nc1c[c]c(C#N)cc1 + hydrogen atom, [H] | 4.976 |
| C-C | N#CCNC(=S)Nc1cc[c]cc1 + [C]#N | 5.763 |

N#CNC(N)=S:

| bond | radicals formed | bond dissociation enthalpy (eV) |
| --- | --- | --- |
| C-N | N#C[NH] + N[C]=S | 3.499 |
| N-H | N#C[N]C(N)=S + hydrogen atom, [H] | 4.019 |
| N-H | N#CNC([NH])=S + hydrogen atom, [H] | 4.298 |
| C-N | N#CN[C]=S + amino radical, [NH2] | 4.327 |
| C-N | [C]#N + [NH]C(N)=S | 4.551 |

N#Cc1ccc(NC(=S)NCF)cc1:

| bond | radicals formed | bond dissociation enthalpy (eV) |
| --- | --- | --- |
| C-N | N#Cc1ccc([NH])cc1 + FCN[C]=S | 3.365 |
| C-N | N#Cc1ccc(NC([NH])=S)cc1 + [CH2]F | 3.619 |
| C-N | N#Cc1ccc(N[C]=S)cc1 + [NH]CF | 3.792 |
| N-H | N#Cc1ccc([N]C(=S)NCF)cc1 + hydrogen atom, [H] | 3.906 |
| C-N | N#Cc1cc[c]cc1 + [NH]C(=S)NCF | 4.052 |
| N-H | N#Cc1ccc(NC(=S)[N]CF)cc1 + hydrogen atom, [H] | 4.240 |
| C-H | N#Cc1ccc(NC(=S)N[CH]F)cc1 + hydrogen atom, [H] | 4.276 |
| C-F | [CH2]NC(=S)Nc1ccc(C#N)cc1 + fluorine atom, [F] | 4.687 |
| C-H | N#Cc1c[c]c(NC(=S)NCF)cc1 + hydrogen atom, [H] | 4.850 |
| C-H | N#Cc1[c]cc(NC(=S)NCF)cc1 + hydrogen atom, [H] | 4.977 |
| C-C | [C]#N + FCNC(=S)Nc1cc[c]cc1 | 5.773 |

NC(=S)NBr:

| bond | radicals formed | bond dissociation enthalpy (eV) |
| --- | --- | --- |
| Br-N | [NH]C(N)=S + bromine atom, [Br] | 1.827 |
| C-N | N[C]=S + [NH]Br | 3.496 |
| N-H | NC(=S)[N]Br + hydrogen atom, [H] | 3.849 |
| N-H | [NH]C(=S)NBr + hydrogen atom, [H] | 4.329 |

NC(=S)NC(=O)O:

| bond | radicals formed | bond dissociation enthalpy (eV) |
| --- | --- | --- |
| C-N | [NH]C(N)=S + O=[C]O | 4.108 |
| N-H | NC(=S)[N]C(=O)O + hydrogen atom, [H] | 4.193 |
| N-H | [NH]C(=S)NC(=O)O + hydrogen atom, [H] | 4.320 |
| C-N | amino radical, [NH2] + O=C(O)N[C]=S | 4.392 |
| C-N | N[C]=S + [NH]C(=O)O | 4.401 |
| O-H | NC(=S)NC([O])=O + hydrogen atom, [H] | 4.401 |
| C-O | NC(=S)N[C]=O + hydroxyl radical, [OH] | 4.814 |

NC(=S)NC(F)(F)F:

| bond | radicals formed | bond dissociation enthalpy (eV) |
| --- | --- | --- |
| C-N | [NH]C(N)=S + F[C](F)F | 3.875 |
| C-N | N[C]=S + [NH]C(F)(F)F | 3.985 |
| N-H | NC(=S)[N]C(F)(F)F + hydrogen atom, [H] | 4.127 |
| C-N | amino radical, [NH2] + FC(F)(F)N[C]=S | 4.137 |
| N-H | [NH]C(=S)NC(F)(F)F + hydrogen atom, [H] | 4.253 |
| C-F | NC(=S)N[C](F)F + fluorine atom, [F] | 5.365 |